## Bond strengths (calculated, gas phase, 298.15 K, machine-learned potential, ±1.9 kJ/mol)

### C=CCCC(C)C(C)C

bond: radicals formed; bond dissociation enthalpy (kJ/mol)
C-C: [CH2]C=C (allyl radical) + [CH2]C(C)C(C)C; 310
C-C: C=CCC[CH]C + C[CH]C (isopropyl radical); 353
C-H: C=C[CH]CC(C)C(C)C + [H] (hydrogen atom); 355
C-C: [CH2]CC=C + C[CH]C(C)C; 362
C-C: C=CCC[CH]C(C)C + [CH3] (methyl radical); 364
C-C: C=CCCC(C)[CH]C + [CH3] (methyl radical); 364
C-H: C=CCCC(C)[C](C)C + [H] (hydrogen atom); 401
C-H: C=CCC[C](C)C(C)C + [H] (hydrogen atom); 406
C-H: C=CC[CH]C(C)C(C)C + [H] (hydrogen atom); 413
C-C: [CH]=C (vinyl radical) + [CH2]CC(C)C(C)C; 420
C-H: [CH2]C(CCC=C)C(C)C + [H] (hydrogen atom); 422
C-H: [CH2]C(C)C(C)CCC=C + [H] (hydrogen atom); 425
C-H: C=[C]CCC(C)C(C)C + [H] (hydrogen atom); 451
C-H: [CH]=CCCC(C)C(C)C + [H] (hydrogen atom); 466

### CCNCC

C-N: [CH2]C (ethyl radical) + CC[NH]; 344
C-C: [CH3] (methyl radical) + [CH2]NCC; 344
C-H: C[CH]NCC + [H] (hydrogen atom); 383
N-H: CC[N]CC + [H] (hydrogen atom); 393
C-H: [CH2]CNCC + [H] (hydrogen atom); 425

### C1COCCSC1

C-H: [CH]1COCCCS1 + [H] (hydrogen atom); 387
C-H: [CH]1CCOCCS1 + [H] (hydrogen atom); 387
C-H: [CH]1CSCCCO1 + [H] (hydrogen atom); 392
C-H: [CH]1COCCSC1 + [H] (hydrogen atom); 404
C-H: [CH]1CCSCCO1 + [H] (hydrogen atom); 405

### NN1CCC([N+](=O)[O-])C1

C-N: NN1C[CH]CC1 + O=[N+][O-]; 253
N-N: [NH2] (amino radical) + O=[N+]([O-])C1CC[N]C1; 255
N-H: [NH]N1CCC([N+](=O)[O-])C1 + [H] (hydrogen atom); 343
C-H: NN1[CH]C([N+](=O)[O-])CC1 + [H] (hydrogen atom); 374
C-H: NN1[CH]CC([N+](=O)[O-])C1 + [H] (hydrogen atom); 389
C-H: NN1CC[C]([N+](=O)[O-])C1 + [H] (hydrogen atom); 391
C-H: NN1C[CH]C([N+](=O)[O-])C1 + [H] (hydrogen atom); 416

### CC(Cl)S(C)=O

C-S: C[CH]Cl + C[S]=O; 212
C-S: CC(Cl)[S]=O + [CH3] (methyl radical); 231
C-Cl: C[CH]S(C)=O + [Cl] (chlorine atom); 343
C-C: [CH3] (methyl radical) + CS(=O)[CH]Cl; 376
C-H: C[C](Cl)S(C)=O + [H] (hydrogen atom); 400
C-H: [CH2]C(Cl)S(C)=O + [H] (hydrogen atom); 426
C-H: [CH2]S(=O)C(C)Cl + [H] (hydrogen atom); 426

### CCC(=O)C=CCSC

C-S: [CH2]C=CC(=O)CC + C[S]; 237
C-S: CCC(=O)C=CC[S] + [CH3] (methyl radical); 315
C-H: CCC(=O)C=C[CH]SC + [H] (hydrogen atom); 329
C-C: [CH2]C (ethyl radical) + CSCC=C[C]=O; 349
C-C: [CH3] (methyl radical) + [CH2]C(=O)C=CCSC; 355
C-H: C[CH]C(=O)C=CCSC + [H] (hydrogen atom); 381
C-H: [CH2]SCC=CC(=O)CC + [H] (hydrogen atom); 395
C-C: [CH]=CC(=O)CC + [CH2]SC; 395
C-C: CC[C]=O + [CH]=CCSC; 405
C-H: [CH2]CC(=O)C=CCSC + [H] (hydrogen atom); 426
C-H: CCC(=O)C=[C]CSC + [H] (hydrogen atom); 454
C-H: CCC(=O)[C]=CCSC + [H] (hydrogen atom); 457